A distorted molecule: computed positions (Å), relaxed positions (Å), forces (meV/Å, ±9) and work on the way back, half of force times distance (meV); atoms in the order of the SMILES, hydrogens last

**COC(=O)/N=C\C=C\OC(F)(F)F**

Positions:
C1 -3.592 -1.212 1.345
O2 -2.267 -0.976 1.838
C3 -1.762 0.211 1.496
O4 -2.331 1.031 0.821
N5 -0.513 0.391 2.102
C6 0.525 0.470 1.363
C7 0.585 0.326 -0.081
C8 1.768 0.390 -0.689
O9 1.849 0.251 -2.051
C10 3.090 0.363 -2.582
F11 3.789 1.913 -2.261
F12 2.987 0.198 -3.881
F13 3.923 -0.553 -2.092
H14 -4.275 -0.464 1.735
H15 -3.604 -1.176 0.259
H16 -3.858 -2.200 1.700
H17 1.467 0.661 1.872
H18 -0.321 0.180 -0.653
H19 2.702 0.550 -0.168

Relaxed positions:
C1 -3.592 -1.212 1.345
O2 -2.267 -0.976 1.838
C3 -1.762 0.211 1.496
O4 -2.331 1.031 0.821
N5 -0.513 0.391 2.102
C6 0.525 0.470 1.363
C7 0.585 0.326 -0.081
C8 1.768 0.390 -0.689
O9 1.849 0.251 -2.051
C10 3.090 0.363 -2.582
F11 3.627 1.555 -2.336
F12 2.987 0.198 -3.881
F13 3.923 -0.553 -2.092
H14 -4.275 -0.464 1.735
H15 -3.604 -1.176 0.259
H16 -3.858 -2.200 1.700
H17 1.467 0.661 1.872
H18 -0.321 0.180 -0.653
H19 2.702 0.550 -0.168

Forces:
C1 12 5 -8
O2 10 -6 11
C3 -88 31 -51
O4 40 -31 28
N5 57 3 -43
C6 7 6 137
C7 19 -40 -197
C8 -12 73 484
O9 1260 921 -451
C10 413 1195 179
F11 -2050 -4642 -882
F12 486 935 1008
F13 -132 1511 -153
H14 -4 8 4
H15 0 -1 -1
H16 -4 -13 4
H17 -6 -1 -12
H18 -20 14 2
H19 13 31 -58

Work:
C1 0
O2 0
C3 0
O4 0
N5 0
C6 0
C7 0
C8 0
O9 0
C10 0
F11 1030
F12 0
F13 0
H14 0
H15 0
H16 0
H17 0
H18 0
H19 0

Sum of the work: 1030 meV. Energy above the relaxed shape: 1519 meV